Computed conformers (isolated molecules, atoms numbered as in the SMILES, hydrogens last, machine-learned potential, ±0.1 kcal/mol)

**C[C@]1(O)CC[C@@H](Cc2ccc3sccc3c2C(F)(F)F)CCS1**

| conformer | shape | energy above the lowest (kcal/mol) |
| --- | --- | --- |
| 1 | C1-C2-O3-H27 170°; C5-C6-C7-C8 -65°; C6-C7-C8-C9 105°; C15-C16-C17-F18 51° | 0.00 |
| 2 | C1-C2-O3-H27 168°; C5-C6-C7-C8 -177°; C6-C7-C8-C9 61°; C15-C16-C17-F18 -120° | 0.90 |
| 3 | C1-C2-O3-H27 77°; C5-C6-C7-C8 -57°; C6-C7-C8-C9 105°; C15-C16-C17-F18 49° | 1.20 |
| 4 | C1-C2-O3-H27 68°; C5-C6-C7-C8 -175°; C6-C7-C8-C9 -103°; C15-C16-C17-F18 -174° | 1.57 |
| 5 | C1-C2-O3-H27 56°; C5-C6-C7-C8 -167°; C6-C7-C8-C9 -92°; C15-C16-C17-F18 -107° | 2.29 |

**C[C@@]1(O)CC[C@H](/N=C\c2ccns2)CC1**

| conformer | shape | energy above the lowest (kcal/mol) |
| --- | --- | --- |
| 1 | C1-C2-O3-H19 -61°; C5-C6-N7-C8 91°; N7-C8-C9-C10 174°; C1 on C2 axial; O3 on C2 equatorial; N7 on C6 axial | 0.00 |
| 2 | C1-C2-O3-H19 179°; C5-C6-N7-C8 145°; N7-C8-C9-C10 26°; C1 on C2 axial; O3 on C2 equatorial; N7 on C6 axial | 0.83 |
| 3 | C1-C2-O3-H19 -59°; C5-C6-N7-C8 144°; N7-C8-C9-C10 27°; C1 on C2 axial; O3 on C2 equatorial; N7 on C6 axial | 1.46 |
| 4 | C1-C2-O3-H19 178°; C5-C6-N7-C8 125°; N7-C8-C9-C10 86°; C1 on C2 axial; O3 on C2 equatorial; N7 on C6 axial | 1.83 |
| 5 | C1-C2-O3-H19 168°; C5-C6-N7-C8 97°; N7-C8-C9-C10 -25°; hydrogen bond O3-H···N7 1.94 Å | 2.54 |

**C[C@@]1(O)CC[C@@H](/N=C/c2ccns2)CC1**

| conformer | shape | energy above the lowest (kcal/mol) |
| --- | --- | --- |
| 1 | C1-C2-O3-H19 -180°; C5-C6-N7-C8 -120°; N7-C8-C9-C10 -179°; C1 on C2 equatorial; O3 on C2 axial; N7 on C6 axial | 0.00 |
| 2 | C1-C2-O3-H19 58°; C5-C6-N7-C8 -119°; N7-C8-C9-C10 0°; C1 on C2 equatorial; O3 on C2 axial; N7 on C6 axial | 0.22 |
| 3 | C1-C2-O3-H19 180°; C5-C6-N7-C8 -119°; N7-C8-C9-C10 0°; C1 on C2 equatorial; O3 on C2 axial; N7 on C6 axial | 1.31 |
| 4 | C1-C2-O3-H19 -60°; C5-C6-N7-C8 -124°; N7-C8-C9-C10 -180° | 4.50 |
| 5 | C1-C2-O3-H19 -180°; C5-C6-N7-C8 -112°; N7-C8-C9-C10 180° | 4.88 |